**Conformers, computed (gas phase, atoms numbered as in the SMILES, hydrogens last, ±0.1 kcal/mol)**

CC(C)(CC(N)=O)Sc1nnno1:

{"conformer": "1", "shape": "C1-C2-C4-C5 -70°; C2-C4-C5-N6 -114°; C4-C5-N6-H22 175°; C1-C2-S8-C9 179°; C2-S8-C9-N10 -16°", "relative_energy_kcal_per_mol": 0.00}
{"conformer": "2", "shape": "C1-C2-C4-C5 -48°; C2-C4-C5-N6 112°; C4-C5-N6-H22 -4°; C1-C2-S8-C9 -61°; C2-S8-C9-N10 -3°", "relative_energy_kcal_per_mol": 0.79}

CC(C)(CC(N)=O)c1c[nH]cn1:

{"conformer": "1", "shape": "C1-C2-C4-C5 177°; C2-C4-C5-N6 -95°; C4-C5-N6-H21 18°; C1-C2-C8-C9 110°", "relative_energy_kcal_per_mol": 0.00}
{"conformer": "2", "shape": "C1-C2-C4-C5 -29°; C2-C4-C5-N6 -72°; C4-C5-N6-H21 172°; C1-C2-C8-C9 -108°; hydrogen bond N6-H···N12 1.98 Å", "relative_energy_kcal_per_mol": 1.07}
{"conformer": "3", "shape": "C1-C2-C4-C5 53°; C2-C4-C5-N6 -109°; C4-C5-N6-H21 174°; C1-C2-C8-C9 -120°", "relative_energy_kcal_per_mol": 2.48}

CC(C)(CC(N)=O)c1cc2cnccc2s1:

{"conformer": "1", "shape": "C1-C2-C4-C5 -63°; C2-C4-C5-N6 -99°; C4-C5-N6-H25 16°; C1-C2-C8-C9 11°", "relative_energy_kcal_per_mol": 0.00}
{"conformer": "2", "shape": "C1-C2-C4-C5 -62°; C2-C4-C5-N6 -97°; C4-C5-N6-H25 16°; C1-C2-C8-C9 6°", "relative_energy_kcal_per_mol": 0.02}
{"conformer": "3", "shape": "C1-C2-C4-C5 62°; C2-C4-C5-N6 173°; C4-C5-N6-H25 174°; C1-C2-C8-C9 -126°", "relative_energy_kcal_per_mol": 2.26}
{"conformer": "4", "shape": "C1-C2-C4-C5 69°; C2-C4-C5-N6 112°; C4-C5-N6-H25 -2°; C1-C2-C8-C9 107°", "relative_energy_kcal_per_mol": 2.52}

CC(C)(CC(N)=O)c1cccc2cc(NN)ccc12:

{"conformer": "1", "shape": "C1-C2-C4-C5 68°; C2-C4-C5-N6 97°; C4-C5-N6-H28 -169°; C1-C2-C8-C9 -1°; C13-C14-N15-N16 20°", "relative_energy_kcal_per_mol": 0.00}
{"conformer": "2", "shape": "C1-C2-C4-C5 55°; C2-C4-C5-N6 78°; C4-C5-N6-H28 -171°; C1-C2-C8-C9 0°; C13-C14-N15-N16 -20°", "relative_energy_kcal_per_mol": 0.26}
{"conformer": "3", "shape": "C1-C2-C4-C5 -68°; C2-C4-C5-N6 -96°; C4-C5-N6-H28 168°; C1-C2-C8-C9 1°; C13-C14-N15-N16 151°", "relative_energy_kcal_per_mol": 1.29}
{"conformer": "4", "shape": "C1-C2-C4-C5 69°; C2-C4-C5-N6 98°; C4-C5-N6-H28 -168°; C1-C2-C8-C9 -2°; C13-C14-N15-N16 -153°", "relative_energy_kcal_per_mol": 1.60}
{"conformer": "5", "shape": "C1-C2-C4-C5 -50°; C2-C4-C5-N6 -107°; C4-C5-N6-H28 -178°; C1-C2-C8-C9 118°; C13-C14-N15-N16 -150°", "relative_energy_kcal_per_mol": 3.19}

CC(C)(CC(N)=O)c1ccccc1Br:

{"conformer": "1", "shape": "C1-C2-C4-C5 170°; C2-C4-C5-N6 -110°; C4-C5-N6-H23 171°; C1-C2-C8-C9 119°", "relative_energy_kcal_per_mol": 0.00}
{"conformer": "2", "shape": "C1-C2-C4-C5 -79°; C2-C4-C5-N6 -105°; C4-C5-N6-H23 9°; C1-C2-C8-C9 1°", "relative_energy_kcal_per_mol": 1.35}
{"conformer": "3", "shape": "C1-C2-C4-C5 -68°; C2-C4-C5-N6 -117°; C4-C5-N6-H23 -175°; C1-C2-C8-C9 118°", "relative_energy_kcal_per_mol": 2.72}

CC(C)(CC(N)=O)c1ncc2c(n1)C[C@H](CN)C2:

{"conformer": "1", "shape": "C1-C2-C4-C5 -43°; C2-C4-C5-N6 -84°; C4-C5-N6-H27 11°; C1-C2-C8-N9 128°; C14-C15-C16-N17 -180°; hydrogen bond N6-H···N9 2.10 Å", "relative_energy_kcal_per_mol": 0.00}
{"conformer": "2", "shape": "C1-C2-C4-C5 47°; C2-C4-C5-N6 86°; C4-C5-N6-H27 -10°; C1-C2-C8-N9 -136°; C14-C15-C16-N17 177°; hydrogen bond N6-H···N9 2.13 Å", "relative_energy_kcal_per_mol": 0.31}
{"conformer": "3", "shape": "C1-C2-C4-C5 163°; C2-C4-C5-N6 86°; C4-C5-N6-H27 -173°; C1-C2-C8-N9 -66°; C14-C15-C16-N17 63°; hydrogen bond N6-H···N13 2.10 Å", "relative_energy_kcal_per_mol": 0.47}
{"conformer": "4", "shape": "C1-C2-C4-C5 -43°; C2-C4-C5-N6 -84°; C4-C5-N6-H27 173°; C1-C2-C8-N9 -55°; C14-C15-C16-N17 -60°; hydrogen bond N6-H···N13 2.09 Å", "relative_energy_kcal_per_mol": 0.60}
{"conformer": "5", "shape": "C1-C2-C4-C5 70°; C2-C4-C5-N6 175°; C4-C5-N6-H27 -172°; C1-C2-C8-N9 -157°; C14-C15-C16-N17 179°", "relative_energy_kcal_per_mol": 1.57}